**Isomers, calculated (isolated molecules, 298.15 K)**

**C13H17NO2S (±0.012 eV)**

isomer: ΔH relative to the lowest isomer listed (eV)
CS(=O)(=O)[C@H]1CCC=C[C@@H]1c1ccc(N)cc1: 0.000
CS(=O)(=O)[C@H]1CCC=C[C@H]1c1ccc(N)cc1: 0.028

**C14H24 (±0.01 eV)**

C1CC[C@H]2C[C@H]3CCCC[C@H]3C[C@@H]2C1: 0.370
C1CC[C@@H]2C[C@H]3CCCC[C@H]3C[C@@H]2C1: 0.503
C1CC[C@H]2C[C@@H]3CCCC[C@H]3C[C@@H]2C1: 0.293
C1CC[C@H]2C[C@H]3CCCC[C@@H]3C[C@@H]2C1: 0.000

**C11H7N9O4 (±0.04 eV)**

C=C(C)c1nnnc2c(OC(=O)n3cnnc3[N+](=O)[O-])nncc12: 1.384
COc1cc([N+](=O)[O-])nc2nnnc(C(=O)Nc3nccnn3)c12: 0.000

**C7H13NO2 (±0.02 eV)**

C1C[C@H]2CNCO[C@@H]2CO1: 1.480
O=[N+]([O-])CC1CCCCC1: 2.642
C=CCC(=O)N(C)COC: 1.423
CC(C)CC(=O)NCC=O: 0.129
CN1CCC(C(=O)O)CC1: 0.000

**C7H13NO2Si (±0.009 eV)**

C[Si](C)(C)[C@H]1NC(=O)[C@H]1C=O: 0.004
C[Si](C)(C)[C@H]1NC(=O)[C@@H]1C=O: 0.000

**C5H8O3S (±0.018 eV)**

CC(=S)OCCC(=O)O: 0.457
CC(=O)CSC(=O)CO: 0.844
O=C(CO)SC[C@H]1CO1: 2.079
O=C(C[C@H]1CO1)SCO: 2.043
COC(=S)CCC(=O)O: 0.570
O=CCSC(=O)CCO: 1.064
CC(=O)OCSC(C)=O: 0.305
CCC(=O)SCC(=O)O: 0.000

**C14H18O (±0.011 eV)**

CC/C(=C/c1ccc(OC)cc1)C1CC1: 0.000
CC/C(=C\c1ccc(OC)cc1)C1CC1: 0.007

**C12H19N5O2 (±0.013 eV)**

CN(C)[C@H]1CCC[C@@H]1C(=O)Nc1c[nH]c(C(N)=O)n1: 0.004
CN(C)[C@H]1CCC[C@H]1C(=O)Nc1c[nH]c(C(N)=O)n1: 0.000